# Calculated geometry and vibrations (isolated molecules, Å, at the energy minimum)

## CC(C)(C)C1=CCC[C@H]1C1CC1, C12H20

32
CC(C)(C)C1=CCC[C@H]1C1CC1
H 1.7516 -1.3711 -0.0137
C -0.4133 -1.5798 0.1761
C -0.1742 1.0198 -0.4565
C -0.6163 -1.9059 -1.3061
C -1.3750 0.3928 1.4631
H -0.7554 2.3311 2.1573
C -0.6905 -0.1124 0.4282
H -0.4706 -2.9738 -1.4739
H 1.3893 2.6690 -2.0006
C -1.0487 2.2091 -0.0113
H -1.2026 -2.3147 2.0669
H -1.9484 2.2380 -0.6270
C 2.3115 0.7904 -1.2540
H -2.4011 -2.2323 0.7702
H 1.2042 -2.9958 0.4127
H -1.1741 -3.5066 0.7717
C -1.3585 -2.4556 0.9975
H 1.6272 1.3306 0.7710
H 0.0940 -1.3700 -1.9348
H -1.6250 -1.6450 -1.6294
C 1.0266 -1.9306 0.5730
H -0.3337 0.8094 -1.5175
H 1.9352 0.2303 -2.0987
C -1.4515 1.8940 1.4351
H 3.2775 0.4704 -0.8934
H 2.7274 2.9262 -0.7925
H -0.5317 3.1610 -0.1230
H -1.8124 -0.1946 2.2576
H -2.4431 2.2724 1.6836
C 1.3033 1.2970 -0.2627
H 1.1952 -1.7103 1.6276
C 1.9832 2.2573 -1.1967

Vibrational wavenumbers, cm⁻¹: 41, 83, 97, 144, 175, 214, 247, 273, 276, 286, 301, 313, 336, 350, 390, 429, 495, 572, 644, 670, 774, 815, 817, 833, 842, 875, 899, 929, 946, 951, 953, 959, 961, 1007, 1040, 1048, 1051, 1054, 1068, 1076, 1106, 1131, 1140, 1202, 1211, 1223, 1233, 1241, 1244, 1280, 1296, 1306, 1322, 1339, 1362, 1395, 1398, 1419, 1425, 1471, 1485, 1487, 1493, 1495, 1505, 1508, 1512, 1515, 1528, 1675, 3019, 3026, 3028, 3032, 3033, 3052, 3078, 3098, 3101, 3106, 3107, 3112, 3114, 3135, 3138, 3140, 3144, 3200, 3221, 3234
Zero-point energy: 767 kJ/mol
Entropy at 298.15 K (vibrations below 60 cm^-1 counted as 60): 457.7 J/(mol K)
Rotational constants (GHz): 1.200, 0.816, 0.578

## C=C[C@H](O)c1ccc(C#N)cc1, C10H9NO

21
C=C[C@H](O)c1ccc(C#N)cc1
C 0.0713 -1.0075 -1.2265
N 4.8265 -0.6777 -2.0202
C -1.6399 0.2308 0.1727
H 2.8740 1.3408 0.0360
C 2.3875 -0.3425 -1.2077
H -2.1956 0.7213 3.5756
C 0.7830 0.8584 0.1185
H -3.3756 -0.5708 -0.1400
O -2.5016 -0.6563 -0.5262
H 1.6187 -1.9817 -2.3559
C -0.2333 0.0155 -0.3340
H -0.7157 -1.6553 -1.5789
H -1.9235 1.2693 -0.0334
C -1.7248 -0.0037 1.6524
H -1.4365 -0.9933 1.9883
C 2.0876 0.6877 -0.3126
H 0.5496 1.6501 0.8182
C -2.1389 0.9218 2.5159
C 1.3779 -1.1885 -1.6635
H -2.4275 1.9095 2.1795
C 3.7365 -0.5281 -1.6581

Vibrational wavenumbers, cm⁻¹: 27, 67, 84, 137, 180, 240, 286, 313, 332, 383, 397, 407, 474, 541, 557, 571, 652, 689, 720, 770, 830, 857, 874, 942, 955, 979, 997, 1020, 1041, 1090, 1132, 1160, 1191, 1211, 1220, 1242, 1308, 1317, 1331, 1347, 1411, 1438, 1463, 1548, 1613, 1661, 1688, 2280, 3002, 3143, 3164, 3183, 3205, 3210, 3230, 3239, 3844
Zero-point energy: 432 kJ/mol
Entropy at 298.15 K (vibrations below 60 cm^-1 counted as 60): 433.4 J/(mol K)
Rotational constants (GHz): 2.572, 0.472, 0.414

## OB(O)[C@H]1NCC[C@]2([C@@H](O)c3ccco3)N[C@@H]2O1, C10H15BN2O5

33
OB(O)[C@H]1NCC[C@]2([C@@H](O)c3ccco3)N[C@@H]2O1
H -1.1994 1.6441 -0.7878
O 2.1065 -2.0543 -0.0173
O 2.7984 0.6594 -1.0254
H 0.6322 1.5266 0.9114
H -0.1372 -2.5535 -0.2369
H 0.7461 -1.0562 -1.7451
N -0.0151 -0.6254 -1.2328
H 1.7737 -0.9324 1.6975
C -0.1703 0.7832 0.8890
C 2.7452 0.2456 0.2718
H 3.8173 0.8085 2.0745
C 4.3097 1.8341 0.1250
O -1.9124 -1.6056 -0.0151
H 3.9191 2.0524 -2.0627
N -2.6396 0.6943 0.3476
H -3.6716 -2.8506 -0.5322
C 0.3461 -0.4545 0.1892
H 5.0862 2.5401 0.3579
O -5.2573 -0.1551 -0.4663
H -2.4005 -0.2225 -1.4583
B -4.2281 -1.0366 -0.4983
H -1.5503 2.4033 0.7597
C 1.7620 -0.8217 0.6074
H 3.0576 -2.1609 0.0480
C -1.3946 1.4440 0.2649
H -2.8736 0.4909 1.3118
C -0.5419 -1.5528 -0.2494
C -2.7259 -0.4969 -0.4506
C 3.7543 1.6231 -1.0922
H -4.9028 0.7312 -0.3472
C 3.6499 0.9298 1.0186
H -0.3877 0.5282 1.9315
O -4.4959 -2.3598 -0.5886

Vibrational wavenumbers, cm⁻¹: 29, 46, 52, 63, 90, 116, 131, 182, 204, 221, 248, 269, 273, 320, 342, 354, 399, 417, 448, 487, 494, 552, 610, 612, 628, 636, 647, 688, 702, 747, 758, 765, 783, 831, 832, 860, 884, 900, 914, 939, 941, 951, 1005, 1015, 1030, 1045, 1052, 1072, 1082, 1101, 1103, 1119, 1141, 1184, 1192, 1215, 1232, 1239, 1241, 1244, 1281, 1285, 1319, 1345, 1365, 1378, 1402, 1403, 1419, 1425, 1428, 1462, 1484, 1489, 1492, 1524, 1546, 1637, 3010, 3015, 3042, 3048, 3059, 3110, 3200, 3256, 3269, 3292, 3514, 3523, 3813, 3834, 3843
Zero-point energy: 701 kJ/mol
Entropy at 298.15 K (vibrations below 60 cm^-1 counted as 60): 539.9 J/(mol K)
Rotational constants (GHz): 1.139, 0.207, 0.190

## OB(O)[C@H]1NCC[C@@]2([C@H](O)c3ccco3)N[C@H]2O1, C10H15BN2O5

33
OB(O)[C@H]1NCC[C@@]2([C@H](O)c3ccco3)N[C@H]2O1
H -2.2754 -2.1002 -0.6592
O -4.0320 1.9182 0.1860
N -0.3587 1.4712 0.1491
C -1.5965 1.5487 -0.5686
O -2.1618 0.2695 -0.9909
H 2.8271 0.3174 -1.8269
N -1.4352 -2.0125 -1.2218
C 0.9869 -1.8162 -0.8236
C -0.6709 -0.9137 0.9877
C 2.0929 -0.9962 -0.2589
H -1.4387 3.4120 1.1029
C -0.3880 -1.2993 -0.4468
C -1.1987 -0.6030 -1.4702
C 3.3795 -0.2586 1.3444
H -4.1181 1.1523 -0.3870
H 0.3714 -3.6234 -0.7294
H 0.4265 1.2979 -0.4626
O 2.4051 -1.1616 1.0532
O 1.1421 -3.1536 -0.3939
C 3.6892 0.4812 0.2528
C 2.8497 -0.0063 -0.8007
C -0.3065 0.5608 1.2887
H -1.7328 -1.0632 1.1776
H -0.9780 0.9372 2.0631
B -2.7336 2.2836 0.2811
H 4.4289 1.2592 0.1977
O -2.3948 3.3084 1.0987
H 0.7051 0.6222 1.6850
H 1.0736 -1.7520 -1.9141
H -0.7974 -0.3550 -2.4496
H -1.3906 2.1291 -1.4765
H -0.1233 -1.5728 1.6613
H 3.7529 -0.2812 2.3512

Vibrational wavenumbers, cm⁻¹: 33, 50, 56, 71, 84, 115, 153, 185, 208, 237, 255, 283, 294, 328, 353, 401, 433, 442, 448, 474, 496, 539, 611, 615, 622, 667, 672, 696, 721, 754, 766, 772, 795, 821, 835, 848, 881, 900, 904, 910, 934, 946, 986, 1015, 1029, 1046, 1058, 1064, 1067, 1092, 1101, 1126, 1142, 1179, 1202, 1212, 1222, 1235, 1246, 1268, 1287, 1297, 1311, 1338, 1355, 1359, 1388, 1407, 1416, 1426, 1432, 1456, 1486, 1490, 1505, 1530, 1550, 1641, 2998, 3007, 3046, 3063, 3101, 3103, 3119, 3253, 3268, 3292, 3508, 3544, 3792, 3819, 3845
Zero-point energy: 702 kJ/mol
Entropy at 298.15 K (vibrations below 60 cm^-1 counted as 60): 533.4 J/(mol K)
Rotational constants (GHz): 0.736, 0.307, 0.247

## CCc1ccnc(C(F)(F)F)c1, C8H8F3N

20
CCc1ccnc(C(F)(F)F)c1
H -3.0757 -0.1519 1.2754
C 0.2642 -0.1106 0.7108
H 2.3514 0.1180 1.0473
H 1.5073 -0.7647 2.3088
H 1.2061 -2.7081 0.7575
H -0.9546 -0.9735 2.2595
N -2.1958 0.7776 -0.3268
C -1.1674 1.8663 -2.1887
C -0.9388 -0.3991 1.3431
C -2.1310 0.0617 0.7935
H 2.9162 -2.3040 0.9336
C 0.2028 0.6402 -0.4633
C -1.0370 1.0491 -0.9254
C 1.5749 -0.6255 1.2296
F 0.0288 2.1058 -2.7419
F -1.9085 1.2385 -3.1018
C 1.9583 -1.9454 0.5610
H 2.0355 -1.8226 -0.5185
F -1.7382 3.0471 -1.9509
H 1.1015 0.9013 -1.0027

Vibrational wavenumbers, cm⁻¹: 24, 29, 113, 143, 166, 231, 291, 316, 329, 364, 426, 462, 515, 560, 588, 677, 698, 766, 776, 796, 866, 874, 921, 995, 996, 1012, 1079, 1092, 1108, 1137, 1207, 1211, 1233, 1262, 1296, 1330, 1350, 1373, 1416, 1468, 1497, 1506, 1515, 1519, 1617, 1658, 3042, 3052, 3094, 3124, 3126, 3178, 3195, 3209
Zero-point energy: 394 kJ/mol
Entropy at 298.15 K (vibrations below 60 cm^-1 counted as 60): 429.2 J/(mol K)
Rotational constants (GHz): 1.719, 0.576, 0.485

## CSCCc1cccc(S)c1, C9H12S2

23
CSCCc1cccc(S)c1
H 0.6057 2.4108 -2.4885
C -0.2781 -2.4018 0.0190
H 2.7752 1.3317 1.3090
C -0.7510 1.0056 -1.5779
H 1.5257 0.1767 0.8080
H -0.0105 -1.5851 -1.9479
C 0.6455 1.6091 -1.7515
H -0.6354 -2.9488 2.0665
C -0.7810 -0.1180 -0.5814
S -1.6482 -0.6452 3.3546
C 2.2136 0.9438 0.4622
C -1.1953 0.1179 0.7267
H 0.0722 -3.3868 -0.2562
H -1.5406 1.1063 0.9997
H 2.9115 0.5236 -0.2594
S 1.3494 2.3528 -0.2596
H -1.9341 0.6543 3.2320
C -0.6774 -2.1598 1.3279
H -1.4369 1.7932 -1.2651
C -0.3279 -1.3898 -0.9317
C -1.1424 -0.8945 1.6837
H 1.3496 0.8607 -2.1184
H -1.0897 0.6435 -2.5518

Vibrational wavenumbers, cm⁻¹: 37, 56, 84, 116, 137, 180, 190, 206, 238, 287, 374, 384, 420, 449, 517, 598, 673, 696, 706, 743, 790, 820, 876, 902, 919, 937, 952, 977, 989, 1001, 1016, 1037, 1108, 1131, 1166, 1189, 1225, 1242, 1300, 1327, 1345, 1359, 1367, 1459, 1466, 1473, 1489, 1491, 1515, 1624, 1642, 2718, 3033, 3044, 3048, 3089, 3106, 3136, 3149, 3173, 3180, 3184, 3201
Zero-point energy: 486 kJ/mol
Entropy at 298.15 K (vibrations below 60 cm^-1 counted as 60): 458.7 J/(mol K)
Rotational constants (GHz): 1.233, 0.535, 0.457